**Computed bond lengths and angles (gas phase, atoms numbered as in the SMILES, hydrogens last)**

C/N=C(\CCF)N(C)C:

bond: length (Å)
- C1-N2: 1.452
- N2=C3: 1.279
- C3-C4: 1.513
- C4-C5: 1.515
- C5-F6: 1.388
- C3-N7: 1.388
- N7-C8: 1.452
- N7-C9: 1.452

angle: value (degrees)
- C1-N2-C3: 119.1
- N2-C3-C4: 125.2
- N2-C3-N7: 118.7
- C4-C3-N7: 115.9
- C3-C4-C5: 110.1
- C4-C5-F6: 109.5
- C3-N7-C8: 115.8
- C3-N7-C9: 119.5
- C8-N7-C9: 113.9

C[S@@](=O)[C@@H](O)[C@H](O)CC(=O)O:

bond: length (Å)
- C1-S2: 1.795
- S2=O3: 1.499
- S2-C4: 1.843
- C4-O5: 1.395
- C4-C6: 1.534
- C6-O7: 1.415
- C6-C8: 1.515
- C8-C9: 1.500
- C9=O10: 1.206
- C9-O11: 1.343

angle: value (degrees)
- C1-S2-O3: 106.7
- C1-S2-C4: 96.8
- O3-S2-C4: 105.9
- S2-C4-O5: 109.1
- S2-C4-C6: 108.9
- O5-C4-C6: 110.5
- C4-C6-O7: 108.3
- C4-C6-C8: 111.5
- O7-C6-C8: 107.4
- C6-C8-C9: 112.0
- C8-C9-O10: 125.5
- C8-C9-O11: 111.8
- O10-C9-O11: 122.6

C[S@@](=O)[C@H](O)[C@@H](O)CC(=O)O:

bond: length (Å)
- C1-S2: 1.786
- S2=O3: 1.500
- S2-C4: 1.843
- C4-O5: 1.392
- C4-C6: 1.535
- C6-O7: 1.416
- C6-C8: 1.515
- C8-C9: 1.500
- C9=O10: 1.205
- C9-O11: 1.345

angle: value (degrees)
- C1-S2-O3: 106.7
- C1-S2-C4: 97.3
- O3-S2-C4: 105.0
- S2-C4-O5: 112.7
- S2-C4-C6: 105.7
- O5-C4-C6: 110.7
- C4-C6-O7: 108.6
- C4-C6-C8: 112.1
- O7-C6-C8: 106.3
- C6-C8-C9: 112.9
- C8-C9-O10: 125.7
- C8-C9-O11: 111.6
- O10-C9-O11: 122.6

C[S@@](=O)[C@H](O)[C@H](O)CC(=O)O:

bond: length (Å)
- C1-S2: 1.794
- S2=O3: 1.499
- S2-C4: 1.854
- C4-O5: 1.388
- C4-C6: 1.519
- C6-O7: 1.412
- C6-C8: 1.519
- C8-C9: 1.500
- C9=O10: 1.208
- C9-O11: 1.341

angle: value (degrees)
- C1-S2-O3: 105.9
- C1-S2-C4: 95.8
- O3-S2-C4: 100.5
- S2-C4-O5: 106.1
- S2-C4-C6: 108.4
- O5-C4-C6: 113.2
- C4-C6-O7: 105.8
- C4-C6-C8: 110.4
- O7-C6-C8: 111.8
- C6-C8-C9: 111.3
- C8-C9-O10: 125.3
- C8-C9-O11: 112.3
- O10-C9-O11: 122.4